**Geometry, calculated (isolated molecules, Å, at the energy minimum)**

CN(C)[C@]1([C@H](O)S(C)(=O)=O)C[C@@H]2[C@@H]1CNC[C@@H]2NO, C11H23N3O4S:

42
CN(C)[C@]1([C@H](O)S(C)(=O)=O)C[C@@H]2[C@@H]1CNC[C@@H]2NO
C 3.2631 0.9774 -0.6557
H 4.1008 1.6468 -0.4681
H 0.3790 -2.6734 0.0923
C 0.9191 0.7832 -1.1725
H -3.8351 0.2202 2.6584
H -0.8992 1.8089 -0.5908
H -2.0477 -0.7419 -2.7014
H 1.1904 0.0773 -1.9591
H -1.3053 -3.1703 -0.1146
H -3.2181 -1.4188 3.0611
H 0.5696 0.6911 0.9258
H -2.8549 -0.0394 4.1342
C -0.4174 -2.7828 -0.6371
H -2.7487 -1.9288 -1.5919
C 1.9603 -0.8108 0.4507
H -1.1001 1.0222 -2.1850
O -0.5047 -0.8790 2.7477
H 1.8810 -1.3360 1.4020
H 1.7395 2.4403 0.8115
H -2.7628 1.1620 0.0096
C 2.0299 1.8035 -1.0702
C -0.6053 0.9659 -1.2191
O 2.7919 3.7836 -0.1092
N 2.9894 0.2326 0.5758
H -2.2330 -1.5149 0.6450
O -3.0368 0.2471 0.1330
C 0.7206 -0.0152 0.1105
N -0.6663 -1.5234 -1.3217
H 2.1910 -1.5295 -0.3480
C -3.0284 -0.3502 3.1065
C -0.7077 -0.3790 -0.4165
H -1.6628 -2.4540 -2.8867
C -1.8466 -1.6624 -2.1614
H 2.3510 4.6195 -0.2698
H 2.2247 2.2932 -2.0249
O -1.3272 1.4283 2.2755
N 1.6875 2.8522 -0.1170
S -1.5238 0.0032 2.2509
H 3.8458 -0.1567 0.9406
C -1.9100 -0.4769 0.5551
H -0.1215 -3.5324 -1.3702
H 3.5290 0.3174 -1.4951

Rotational constants (GHz): 0.481, 0.278, 0.236

C1CS[C@H]2NCNCC[C@H]2C1, C8H16N2S:

27
C1CS[C@H]2NCNCC[C@H]2C1
C -0.9310 -2.2422 0.0666
H -2.8794 -0.6425 0.0412
H -1.1185 -1.8314 -1.9312
H 3.0009 1.4835 1.3752
H -1.6332 -2.3082 0.9022
H -3.2450 -0.5916 -1.6730
H 0.6178 1.8074 1.8548
H 0.7197 -1.7505 1.3270
H -0.5488 -3.2506 -0.0982
H 1.7257 2.8110 -0.2823
C 0.9659 0.8196 1.5392
H 2.9999 1.8921 -1.0832
H 2.6705 0.0076 0.4840
C 2.0696 1.8030 -0.5246
C 2.2609 0.9845 0.7450
H 0.9629 -1.3358 -0.3609
N -1.7452 0.6571 -1.1281
H -0.5882 2.0174 -0.0803
C -0.1599 0.1175 0.7639
N -1.7009 -1.8548 -1.1038
C 0.2276 -1.3283 0.4450
H -1.0431 0.1083 1.4141
C -2.4281 -0.6111 -0.9523
H 1.1713 0.2525 2.4487
C -0.5157 0.9882 -0.4478
H -1.7260 0.9514 -2.0917
S 0.8704 1.0460 -1.6495

Rotational constants (GHz): 1.594, 0.804, 0.661

O=C[C@H]1CC[C@H](c2ccc(F)cc2)C1, C12H13FO:

27
O=C[C@H]1CC[C@H](c2ccc(F)cc2)C1
H -0.3846 -2.5185 -3.3718
F -2.9552 -2.4500 -3.5708
H -2.7145 0.1034 0.1063
C -0.8056 -0.5509 -0.6130
C -0.1601 -1.2962 -1.6028
H 1.5914 0.7844 -0.8162
H -4.0118 -1.0442 -1.6802
H 0.4552 2.0865 -0.4781
H 2.8171 -0.1337 2.1531
C 1.8077 0.2575 2.0468
C -0.8762 -1.9400 -2.6039
C -2.1962 -0.4680 -0.6526
H 1.4292 0.4780 3.0435
H 0.9187 -1.3801 -1.5985
H 2.7851 1.8916 0.9212
C 0.8839 -0.7316 1.3169
H -0.7426 0.6488 1.1314
H 1.4641 -1.3808 0.6578
C -2.2555 -1.8304 -2.6044
H 0.3245 -1.3715 1.9969
H 1.1419 3.6571 1.3393
C 0.9518 1.2167 -0.0449
C -2.9344 -1.1055 -1.6454
C 1.1270 2.7101 1.9116
C -0.0290 0.1556 0.4639
C 1.7884 1.5499 1.2083
O 0.5795 2.6617 2.9857

Rotational constants (GHz): 2.055, 0.299, 0.284

O=C[C@H]1CC[C@@H](c2ccc(F)cc2)C1, C12H13FO:

27
O=C[C@H]1CC[C@@H](c2ccc(F)cc2)C1
C 0.0877 -1.8595 1.8411
H -1.7859 3.3103 -2.6293
C 0.5787 -0.6120 2.6079
H 1.5074 -0.7839 3.1541
H -1.8706 -1.5232 0.9527
H 1.1348 0.3862 -3.6844
F -0.2281 2.4245 -4.4868
C -0.3173 1.8929 -3.2544
H 1.9361 -3.0479 2.0743
C -1.1887 2.4569 -2.3448
H -1.9495 2.3257 -0.3489
H 1.5757 0.2121 0.8822
C 0.4674 0.7966 -2.9412
H -0.4143 -2.5580 2.5131
O 1.6484 -2.5844 0.1458
H -1.3930 0.7187 1.1970
H -0.5830 -1.7856 -0.2144
C 1.3077 -2.5626 1.3044
H 0.7944 1.4473 1.8677
C -0.5764 0.2171 0.6723
H -0.1798 -0.3093 3.3309
H 0.9737 -0.6124 -1.4153
C -1.2709 1.8948 -1.0737
C -0.4997 0.7914 -0.7166
C 0.7008 0.4267 1.5000
C 0.3698 0.2501 -1.6684
C -0.8255 -1.3125 0.7348

Rotational constants (GHz): 1.640, 0.362, 0.320

C=C(C)[C@]1(NC(C)=O)Sc2ccccc2[C@H](O)[C@@H]1OC, C15H19NO3S:

39
C=C(C)[C@]1(NC(C)=O)Sc2ccccc2[C@H](O)[C@@H]1OC
C 1.9969 1.2081 -0.9283
C 2.6711 -0.3929 2.0391
H -0.3591 -1.6588 -4.3146
H -0.7195 -1.8594 0.0442
C 0.0169 -1.0670 -2.3135
H 1.5309 -1.2367 0.1318
H 2.9642 0.1073 2.9583
N -0.1105 0.1275 -1.6735
H -2.8292 2.8518 1.0141
C -1.6230 -0.3185 1.2178
C -2.7340 -0.9036 1.8339
C 0.6493 0.6193 -0.5174
H 2.6750 -1.4741 2.1931
H 3.5434 2.5688 -0.5443
H -1.6710 -2.0002 -3.1945
C 2.6905 0.5616 -2.0929
C -0.4519 -1.2223 0.8863
C 0.8440 -0.4943 0.5372
H 2.1268 0.7025 -3.0155
C -0.9257 -1.2591 -3.4780
H -4.6998 -0.6397 2.6426
H 2.7926 -0.5133 -1.9469
C 2.5676 2.2068 -0.2498
H 2.0953 2.6684 0.6041
O 0.7972 -1.9400 -1.9733
H 0.1503 -1.5729 2.6700
H -2.6899 -1.9589 2.0645
H -0.7651 0.7910 -2.0505
S -0.3524 1.9575 0.1959
H -1.4326 -0.3457 -3.7806
H 3.6768 1.0008 -2.2240
C -3.8907 1.1997 1.8741
H -4.7590 1.7925 2.1244
C -1.6719 1.0458 0.9247
C -2.8073 1.7964 1.2527
O 1.3681 0.0707 1.7224
C -3.8568 -0.1621 2.1643
H 3.3800 -0.1380 1.2499
O -0.1873 -2.1189 1.9519

Rotational constants (GHz): 0.447, 0.276, 0.257

C=C(C)[C@]1(NC(C)=O)Sc2ccccc2[C@@H](O)[C@@H]1OC, C15H19NO3S:

39
C=C(C)[C@]1(NC(C)=O)Sc2ccccc2[C@@H](O)[C@@H]1OC
H -1.1448 2.5872 -3.2279
H 0.3422 1.6696 2.5193
H -3.8913 1.1147 3.6793
H -4.4477 -1.1838 2.9030
H -0.0544 3.3295 -2.0383
C -0.3823 1.5671 0.7060
H 3.0225 -1.2304 2.2333
C -1.8500 -0.5295 0.8087
H 2.8521 0.4403 -1.8109
C 0.1595 1.0901 -0.6379
C 2.5339 -0.5124 -2.2385
H -0.7752 -1.1534 -3.0785
O 1.7620 -2.8903 -0.2746
C -1.5257 0.7565 1.2509
H -3.1492 -2.2139 1.0854
C 0.4651 -0.4260 -0.7253
H 3.4780 -2.8557 1.6672
H 0.7511 -1.1623 -4.1248
O -0.7941 1.4359 -1.6099
H 0.5316 2.0158 -3.0936
H 2.8129 -0.5264 -3.2899
H 3.0796 -1.3018 -1.7248
H -2.0424 2.3397 2.5977
C -0.3284 2.3956 -2.5380
C -3.3232 0.6503 2.8866
H 1.9734 -2.6201 2.5535
C 2.6518 -2.1703 1.8291
C -3.6364 -0.6344 2.4469
H -0.7317 2.5898 0.5389
H 1.4513 -0.0731 1.0926
H 1.1059 1.6151 -0.8081
O 0.7156 1.6099 1.6361
C -2.2788 1.3292 2.2819
C -2.9086 -1.2145 1.4232
C 1.9068 -1.9889 0.5287
N 1.4070 -0.7342 0.3313
C 1.0514 -0.7123 -2.1030
S -1.0827 -1.3781 -0.5210
C 0.2934 -1.0246 -3.1547

Rotational constants (GHz): 0.452, 0.287, 0.244